# Conformers, calculated (isolated molecules, atoms numbered as in the SMILES, hydrogens last, machine-learned potential, ±0.004 eV)

## CC#CC[C@@](N)(O)c1ccc(F)cc1

conformer: shape, energy above the lowest (eV)
1: C3-C4-C5-N6 -64°; C4-C5-N6-H20 174°; C4-C5-O7-H22 -49°; C4-C5-C8-C9 79°, 0.000
2: C3-C4-C5-N6 -173°; C4-C5-N6-H20 -176°; C4-C5-O7-H22 42°; C4-C5-C8-C9 67°, 0.049
3: C3-C4-C5-N6 61°; C4-C5-N6-H20 -43°; C4-C5-O7-H22 -80°; C4-C5-C8-C9 87°, 0.098
4: C3-C4-C5-N6 61°; C4-C5-N6-H20 61°; C4-C5-O7-H22 180°; C4-C5-C8-C9 -64°, 0.125
5: C3-C4-C5-N6 59°; C4-C5-N6-H20 61°; C4-C5-O7-H22 -178°; C4-C5-C8-C9 110°, 0.126

## CO[C@@](O)(CS(C)(=O)=O)c1ccc(N)cc1

1: C1-O2-C3-O4 56°; O2-C3-O4-H20 71°; O2-C3-C5-S6 -62°; C3-C5-S6-C7 78°; O2-C3-C10-C11 -41°; hydrogen bond O4-H···O9 1.87 Å, 0.000
2: C1-O2-C3-O4 59°; O2-C3-O4-H20 155°; O2-C3-C5-S6 -177°; C3-C5-S6-C7 -80°; O2-C3-C10-C11 134°; hydrogen bond O4-H···O9 1.89 Å, 0.116
3: C1-O2-C3-O4 55°; O2-C3-O4-H20 65°; O2-C3-C5-S6 -57°; C3-C5-S6-C7 -153°; O2-C3-C10-C11 -40°; hydrogen bond O4-H···O9 1.89 Å, 0.154
4: C1-O2-C3-O4 -54°; O2-C3-O4-H20 160°; O2-C3-C5-S6 179°; C3-C5-S6-C7 -80°; O2-C3-C10-C11 132°; hydrogen bond O4-H···O8 1.89 Å, 0.204
5: C1-O2-C3-O4 58°; O2-C3-O4-H20 54°; O2-C3-C5-S6 -85°; C3-C5-S6-C7 -91°; O2-C3-C10-C11 138°; hydrogen bond O4-H···O8 1.97 Å, 0.204

## CP(C)COC(=O)/C=C/C=O

1: C1-P2-C4-O5 50°; P2-C4-O5-C6 -101°; C4-O5-C6-O7 -1°; O5-C6-C8-C9 179°; C8-C9-C10-O11 179°, 0.000
2: C1-P2-C4-O5 -51°; P2-C4-O5-C6 101°; C4-O5-C6-O7 2°; O5-C6-C8-C9 3°; C8-C9-C10-O11 -179°, 0.011
3: C1-P2-C4-O5 -51°; P2-C4-O5-C6 -180°; C4-O5-C6-O7 0°; O5-C6-C8-C9 -180°; C8-C9-C10-O11 180°, 0.027
4: C1-P2-C4-O5 51°; P2-C4-O5-C6 -180°; C4-O5-C6-O7 0°; O5-C6-C8-C9 0°; C8-C9-C10-O11 180°, 0.032
5: C1-P2-C4-O5 -51°; P2-C4-O5-C6 -102°; C4-O5-C6-O7 -1°; O5-C6-C8-C9 179°; C8-C9-C10-O11 -2°, 0.062

## CP(C)COC(=O)/C=C\C=O

1: C1-P2-C4-O5 52°; P2-C4-O5-C6 100°; C4-O5-C6-O7 1°; O5-C6-C8-C9 179°; C8-C9-C10-O11 180°, 0.000
2: C1-P2-C4-O5 -51°; P2-C4-O5-C6 -180°; C4-O5-C6-O7 0°; O5-C6-C8-C9 180°; C8-C9-C10-O11 180°, 0.026
3: C1-P2-C4-O5 -74°; P2-C4-O5-C6 -178°; C4-O5-C6-O7 0°; O5-C6-C8-C9 178°; C8-C9-C10-O11 -179°, 0.071
4: C1-P2-C4-O5 -78°; P2-C4-O5-C6 103°; C4-O5-C6-O7 1°; O5-C6-C8-C9 -178°; C8-C9-C10-O11 179°, 0.077

## O=[N+]([O-])/C(Cc1ccncc1)=N/O

1: O1-N2-C4-C5 13°; N2-C4-C5-C6 77°; C4-C5-C6-C7 -104°; C4-N12-O13-H20 -178°, 0.000
2: O1-N2-C4-C5 8°; N2-C4-C5-C6 82°; C4-C5-C6-C7 -97°; C4-N12-O13-H20 -178°, 0.000
3: O1-N2-C4-C5 8°; N2-C4-C5-C6 85°; C4-C5-C6-C7 -90°; C4-N12-O13-H20 -178°, 0.002
4: O1-N2-C4-C5 -177°; N2-C4-C5-C6 88°; C4-C5-C6-C7 -87°; C4-N12-O13-H20 -179°, 0.004

## CO[C@@H]1[C@@H](C(N)=O)C[C@H]2NCCC[C@]2(C)[C@@H]1S

1: C1-O2-C3-C4 -165°; C3-C4-C5-N6 -119°; C4-C5-N6-H23 171°; C14-C16-S17-H39 -157°; O2 on C3 equatorial; C5 on C4 equatorial; N10 on C9 equatorial; C13 on C14 equatorial; C15 on C14 axial; S17 on C16 axial; C8 on C9 equatorial; C15 on C14 axial; C16 on C14 equatorial, 0.000
2: C1-O2-C3-C4 -163°; C3-C4-C5-N6 -123°; C4-C5-N6-H23 17°; C14-C16-S17-H39 -157°; O2 on C3 equatorial; C5 on C4 equatorial; N10 on C9 equatorial; C13 on C14 equatorial; C15 on C14 axial; S17 on C16 axial; C8 on C9 equatorial; C15 on C14 axial; C16 on C14 equatorial, 0.029
3: C1-O2-C3-C4 -172°; C3-C4-C5-N6 -19°; C4-C5-N6-H23 -18°; C14-C16-S17-H39 -155°; O2 on C3 equatorial; C5 on C4 equatorial; N10 on C9 equatorial; C13 on C14 equatorial; C15 on C14 axial; S17 on C16 axial; C8 on C9 equatorial; C15 on C14 axial; C16 on C14 equatorial; hydrogen bond N6-H···O2 1.95 Å, 0.041